# Bond dissociation enthalpy by substituent, calculated (isolated molecules, 298.15 K, ±0.5 kcal/mol)

substituent: molecule; product; bond dissociation enthalpy (kcal/mol)
- acetamido: C=CN(NC(C)=O)C(=O)O; C=CN(NC(C)=O)C([O])=O + [H]; 109.5
- dihydroxyboryl: C=CN(B(O)O)C(=O)O; C=CN(B(O)O)C([O])=O + [H]; 109.6
- chloro: C=CN(Cl)C(=O)O; C=CN(Cl)C([O])=O + [H]; 109.7
- amino: C=CN(N)C(=O)O; C=CN(N)C([O])=O + [H]; 109.8
- H: C=CNC(=O)O; C=CNC([O])=O + [H]; 111.1
- carbamoyl: C=CN(C(N)=O)C(=O)O; C=CN(C(N)=O)C([O])=O + [H]; 112.6